## Proton affinities of NC(=O)C1CCCC1N, calculated (gas phase, 298.15 K, machine-learned potential, ±2 kJ/mol)

{"ion_formed": "NC(=O)C1CCCC1[NH3+]", "atom": "N", "proton_affinity_kj_per_mol": 965.1}
{"ion_formed": "NC(=[OH+])C1CCCC1N", "atom": "O", "proton_affinity_kj_per_mol": 949.3}